**Calculated vibrations (isolated molecules, harmonic)**

**COC(=O)c1ccnc([S@](C)=O)n1, C7H8N2O3S**

Frequencies (harmonic, cm-1): 31, 39, 93, 102, 128, 159, 193, 204, 224, 259, 291, 337, 349, 369, 425, 462, 519, 562, 676, 691, 768, 771, 812, 877, 892, 956, 978, 1003, 1013, 1016, 1105, 1145, 1181, 1186, 1201, 1230, 1257, 1323, 1359, 1370, 1461, 1468, 1473, 1489, 1498, 1506, 1595, 1616, 1784, 3049, 3069, 3153, 3158, 3170, 3190, 3191, 3235
Zero-point energy: 399 kJ/mol
Entropy at 298.15 K (vibrations below 60 cm^-1 counted as 60): 473.8 J/(mol K)
Rotational constants (GHz): 1.369, 0.419, 0.333

**NS(=O)(=O)[C@H]1CC[C@H]2C[C@H]3SC[C@@H]3[C@H]2C1, C10H17NO2S2**

Frequencies (harmonic, cm-1): 37, 49, 93, 104, 155, 191, 204, 217, 242, 259, 292, 347, 360, 379, 407, 453, 475, 509, 527, 549, 552, 588, 604, 647, 667, 747, 762, 784, 858, 881, 904, 915, 926, 959, 978, 984, 994, 1036, 1064, 1089, 1095, 1108, 1122, 1129, 1139, 1148, 1154, 1181, 1183, 1192, 1208, 1241, 1260, 1267, 1287, 1306, 1312, 1320, 1330, 1343, 1349, 1372, 1378, 1384, 1392, 1408, 1422, 1488, 1490, 1496, 1504, 1518, 1593, 3008, 3024, 3030, 3036, 3046, 3050, 3054, 3057, 3062, 3072, 3080, 3105, 3109, 3118, 3154, 3537, 3649
Zero-point energy: 712 kJ/mol
Entropy at 298.15 K (vibrations below 60 cm^-1 counted as 60): 493.3 J/(mol K)
Rotational constants (GHz): 1.259, 0.231, 0.209

**NS(=O)(=O)[C@H]1CC[C@H]2C[C@H]3SC[C@@H]3[C@@H]2C1, C10H17NO2S2**

Frequencies (harmonic, cm-1): 51, 69, 84, 128, 158, 202, 218, 250, 266, 285, 330, 341, 358, 389, 414, 432, 481, 491, 510, 524, 544, 614, 632, 650, 688, 748, 771, 787, 854, 857, 887, 899, 914, 951, 962, 973, 1014, 1025, 1052, 1087, 1092, 1107, 1117, 1130, 1143, 1157, 1169, 1176, 1185, 1200, 1220, 1240, 1244, 1258, 1298, 1316, 1321, 1331, 1351, 1363, 1371, 1377, 1381, 1396, 1419, 1428, 1441, 1490, 1490, 1499, 1501, 1506, 1594, 2968, 3016, 3030, 3033, 3033, 3046, 3057, 3063, 3069, 3071, 3090, 3100, 3104, 3120, 3153, 3534, 3645
Zero-point energy: 714 kJ/mol
Entropy at 298.15 K (vibrations below 60 cm^-1 counted as 60): 486.5 J/(mol K)
Rotational constants (GHz): 1.165, 0.265, 0.237

**NS(=O)(=O)[C@H]1CC[C@H]2C[C@@H]3SC[C@H]3[C@H]2C1, C10H17NO2S2**

Frequencies (harmonic, cm-1): 41, 50, 74, 139, 162, 181, 210, 242, 252, 272, 326, 327, 364, 392, 409, 435, 487, 513, 526, 541, 582, 586, 648, 649, 711, 728, 748, 799, 846, 879, 886, 904, 920, 954, 970, 974, 1011, 1027, 1045, 1062, 1089, 1101, 1124, 1128, 1137, 1149, 1162, 1169, 1183, 1188, 1216, 1239, 1250, 1272, 1281, 1297, 1315, 1324, 1327, 1346, 1353, 1374, 1376, 1383, 1396, 1405, 1416, 1490, 1494, 1497, 1504, 1515, 1594, 3025, 3035, 3041, 3044, 3044, 3052, 3057, 3064, 3075, 3076, 3089, 3102, 3109, 3116, 3152, 3534, 3645
Zero-point energy: 713 kJ/mol
Entropy at 298.15 K (vibrations below 60 cm^-1 counted as 60): 489.6 J/(mol K)
Rotational constants (GHz): 1.052, 0.272, 0.245

**NS(=O)(=O)[C@H]1CC[C@@H]2C[C@H]3SC[C@H]3[C@H]2C1, C10H17NO2S2**

Frequencies (harmonic, cm-1): 50, 56, 92, 124, 133, 193, 213, 240, 256, 267, 312, 322, 368, 398, 432, 447, 469, 499, 516, 550, 577, 604, 658, 676, 713, 777, 787, 802, 859, 874, 884, 900, 924, 938, 964, 968, 1004, 1018, 1060, 1077, 1082, 1090, 1103, 1115, 1133, 1141, 1163, 1170, 1190, 1214, 1230, 1241, 1249, 1260, 1286, 1302, 1306, 1316, 1327, 1339, 1350, 1356, 1373, 1390, 1400, 1404, 1411, 1484, 1493, 1496, 1500, 1509, 1594, 2978, 3000, 3018, 3024, 3032, 3040, 3046, 3074, 3079, 3088, 3099, 3102, 3109, 3110, 3132, 3537, 3648
Zero-point energy: 713 kJ/mol
Entropy at 298.15 K (vibrations below 60 cm^-1 counted as 60): 489.4 J/(mol K)
Rotational constants (GHz): 1.163, 0.255, 0.234

**CP(C)[C@H](Cc1ccncc1)C(=O)O, C10H14NO2P**

Frequencies (harmonic, cm-1): 29, 41, 53, 65, 101, 146, 169, 198, 205, 212, 244, 272, 282, 329, 352, 385, 453, 532, 576, 592, 633, 678, 678, 699, 730, 758, 804, 818, 828, 841, 863, 888, 903, 922, 974, 981, 1002, 1004, 1009, 1070, 1092, 1105, 1150, 1178, 1220, 1239, 1250, 1275, 1304, 1322, 1337, 1352, 1373, 1413, 1447, 1463, 1466, 1479, 1482, 1491, 1531, 1610, 1648, 1789, 3032, 3036, 3052, 3076, 3114, 3120, 3124, 3133, 3134, 3168, 3172, 3185, 3199, 3761
Zero-point energy: 596 kJ/mol
Entropy at 298.15 K (vibrations below 60 cm^-1 counted as 60): 508.9 J/(mol K)
Rotational constants (GHz): 1.267, 0.342, 0.324